Computed electron affinities of radicals (isolated molecules, 298.15 K, ±0.6 kcal/mol)

radical: anion; electron affinity (kcal/mol)
[NH]Cc1cccc(C=CCN)c1: [NH-]Cc1cccc(C=CCN)c1; 25.7
[NH]CC=Cc1cccc(CN)c1: [NH-]CC=Cc1cccc(CN)c1; 28.1
C#CCC=Cc1cccc(OC([CH2])=O)c1: C#CCC=Cc1cccc(OC([CH2-])=O)c1; 52.2
[C]#CCC=Cc1cccc(OC(C)=O)c1: [C-]#CCC=Cc1cccc(OC(C)=O)c1; 72.3